# Vibrations of COC(=O)/C(=C/CC(C)=O)C1CC1, C10H14O3, computed (gas phase, harmonic)

Frequencies (harmonic, cm-1): 12, 38, 56, 71, 85, 113, 126, 157, 169, 195, 222, 297, 312, 364, 385, 414, 480, 525, 536, 600, 679, 763, 777, 806, 813, 834, 882, 923, 941, 948, 984, 1014, 1052, 1061, 1087, 1100, 1115, 1131, 1153, 1186, 1204, 1204, 1224, 1232, 1258, 1285, 1312, 1350, 1397, 1440, 1472, 1476, 1477, 1479, 1490, 1496, 1508, 1519, 1696, 1771, 1774, 3037, 3045, 3065, 3115, 3146, 3146, 3151, 3151, 3156, 3165, 3169, 3179, 3234, 3247
Zero-point energy: 140.8 kcal/mol
Entropy at 298.15 K (vibrations below 60 cm^-1 counted as 60): 505.9 J/(mol K)
Rotational constants (GHz): 1.299, 0.473, 0.376